## Reaction enthalpies from bond strengths, calculated (isolated molecules, 298.15 K, bond dissociation enthalpies in kcal/mol, from a machine-learned potential, ±0.5 kcal/mol)

CCC=CC(=O)CC(F)(F)F + S → O=C(S)CC(F)(F)F + C=CCC; broken C-C in CCC=CC(=O)CC(F)(F)F 98.1, S-H in S 90.9; formed C-S in O=C(S)CC(F)(F)F 73.3, C-H in C=CCC 111.4; ΔH 189.0 - 184.7 = 4.3 kcal/mol